Tautomeric equilibria, calculated (isolated molecules, 298.15 K, ±1.4 kJ/mol)

| tautomer A | tautomer B | ΔH (A to B) (kJ/mol) | ΔG (A to B) (kJ/mol) | B at equilibrium (%) |
| --- | --- | --- | --- | --- |
| N=C(O)CC(N)=O | N=C(O)CC(=N)O | 53.4 | 53.6 | <1 |
| N=C(O)CC(N)=O | NC(=O)C=C(N)O | -25.9 | -22.5 | >99 |
| N=C(O)CC(N)=O | NC(=O)CC(N)=O | -57.6 | -59.1 | >99 |
| N=C(O)CC(N)=O | N=C(O)C=C(N)O | 53.6 | 56.5 | <1 |